Reaction enthalpies from bond strengths, computed (isolated molecules, 298.15 K, bond dissociation enthalpies in kJ/mol, ±2 kJ/mol)

CC(C)(C)C1=CCCC1c1ccccc1 + Cl (hydrogen chloride) → CC(C)(CCl)C1=CCCC1c1ccccc1 + [H][H] (hydrogen); broken C-H in CC(C)(C)C1=CCCC1c1ccccc1 427.4, Cl-H in Cl (hydrogen chloride) 431.1; formed C-Cl in CC(C)(CCl)C1=CCCC1c1ccccc1 360.8, H-H in [H][H] (hydrogen) 435.4; ΔH 858.5 - 796.2 = 62.3 kJ/mol

CSc1ccccc1[N+](=O)[O-] + Br (hydrogen bromide) → O=[N+]([O-])c1ccccc1Br + CS (methanethiol); broken C-S in CSc1ccccc1[N+](=O)[O-] 350.1, Br-H in Br (hydrogen bromide) 364.7; formed C-Br in O=[N+]([O-])c1ccccc1Br 325.2, S-H in CS (methanethiol) 360.3; ΔH 714.8 - 685.5 = 29.3 kJ/mol

CC(=O)c1ccc(C=O)[nH]1 + ClCl (chlorine) → Cl (hydrogen chloride) + O=Cc1ccc(C(=O)CCl)[nH]1; broken H-C in CC(=O)c1ccc(C=O)[nH]1 402.6, Cl-Cl in ClCl (chlorine) 242.0; formed H-Cl in Cl (hydrogen chloride) 431.1, C-Cl in O=Cc1ccc(C(=O)CCl)[nH]1 312.2; ΔH 644.6 - 743.3 = -98.7 kJ/mol